Computed reaction enthalpies from bond strengths (gas phase, 298.15 K, bond dissociation enthalpies in kJ/mol, ±2 kJ/mol):

CC(=O)CCCl + ammonia (N) -> acetamide (CC(N)=O) + chloroethane (CCCl); broken C-C in CC(=O)CCCl 347.5, N-H in ammonia (N) 448.6; formed C-N in acetamide (CC(N)=O) 410.2, C-H in chloroethane (CCCl) 424.7; ΔH 796.1 - 834.9 = -38.8 kJ/mol

NC(NC(=O)c1ccccc1)C(F)(F)F + hydrogen chloride (Cl) -> O=C(Cl)c1ccccc1 + NC(N)C(F)(F)F; broken C-N in NC(NC(=O)c1ccccc1)C(F)(F)F 409.2, Cl-H in hydrogen chloride (Cl) 431.1; formed C-Cl in O=C(Cl)c1ccccc1 351.5, N-H in NC(N)C(F)(F)F 436.2; ΔH 840.3 - 787.7 = 52.6 kJ/mol